Geometry, computed (gas phase, Å, at the energy minimum)

C=C(C)[C@](N)(O)CCc1ccccc1, C12H17NO

31
C=C(C)[C@](N)(O)CCc1ccccc1
C 1.44 0.26 3.16
C 1.72 0.63 1.91
C 1.87 2.08 1.53
C 1.89 -0.37 0.78
N 1.84 -1.72 1.27
O 3.12 -0.08 0.08
C 0.82 -0.21 -0.30
C -0.61 -0.27 0.24
C -1.61 -0.25 -0.88
C -2.08 -1.45 -1.43
C -2.97 -1.44 -2.50
C -3.41 -0.23 -3.03
C -2.95 0.96 -2.49
C -2.06 0.95 -1.42
H 1.28 -0.78 3.42
H 1.34 1.00 3.94
H 1.09 2.37 0.82
H 2.82 2.27 1.05
H 1.77 2.71 2.41
H 2.04 -2.36 0.51
H 2.55 -1.87 1.99
H 3.83 -0.16 0.72
H 0.97 -1.00 -1.03
H 0.99 0.73 -0.82
H -0.73 -1.17 0.84
H -0.79 0.58 0.91
H -1.74 -2.39 -1.01
H -3.32 -2.37 -2.91
H -4.10 -0.22 -3.86
H -3.29 1.91 -2.89
H -1.71 1.88 -1.00

Rotational constants (GHz): 1.467, 0.326, 0.306

C=C/C=C(\Cl)C(=O)c1ccc(C)cc1, C12H11ClO

25
C=C/C=C(\Cl)C(=O)c1ccc(C)cc1
C 1.07 -2.60 -3.40
C 0.42 -3.05 -2.31
C 0.27 -2.23 -1.13
C -0.36 -2.59 0.01
Cl -1.08 -4.15 0.19
C -0.39 -1.74 1.24
O -0.48 -2.25 2.33
C -0.29 -0.26 1.09
C 0.34 0.46 2.11
C 0.41 1.84 2.05
C -0.17 2.54 0.99
C -0.12 4.04 0.96
C -0.81 1.82 -0.01
C -0.87 0.44 0.03
H 1.51 -1.62 -3.42
H 1.16 -3.21 -4.28
H -0.02 -4.03 -2.30
H 0.72 -1.25 -1.14
H 0.77 -0.09 2.94
H 0.92 2.38 2.83
H -0.96 4.46 1.52
H 0.80 4.42 1.39
H -0.20 4.42 -0.06
H -1.27 2.35 -0.84
H -1.38 -0.10 -0.76

Rotational constants (GHz): 1.039, 0.335, 0.270

CCC(=O)[C@H](O)C1CC1, C7H12O2

21
CCC(=O)[C@H](O)C1CC1
C 1.90 0.61 2.45
C 1.31 0.66 1.05
C -0.17 0.37 1.03
O -0.77 -0.07 1.99
C -0.93 0.63 -0.27
O -2.27 0.27 -0.10
C -0.29 -0.13 -1.42
C -0.55 -1.60 -1.55
C -1.15 -0.64 -2.53
H 1.42 1.35 3.10
H 2.96 0.82 2.42
H 1.74 -0.36 2.90
H 1.48 1.62 0.57
H 1.78 -0.09 0.41
H -0.86 1.70 -0.48
H -2.35 -0.02 0.82
H 0.69 0.22 -1.69
H 0.26 -2.23 -1.88
H -1.22 -2.05 -0.83
H -0.75 -0.61 -3.53
H -2.21 -0.46 -2.45

Rotational constants (GHz): 2.960, 1.031, 0.879